Conformers (calculated, isolated molecules, atoms numbered as in the SMILES, hydrogens last, machine-learned potential, ±0.4 kJ/mol)

C#C[C@@H]1CN[C@@]2(C(C)=O)C[C@H](C#C)[C@@H](C)C[C@@]12[N+](=O)[O-]

conformer	shape	energy above the lowest (kJ/mol)
1	N5-C6-C7-C8 -169°; C16-C17-N18-O19 90°; N5 on C6 axial; C7 on C6 equatorial; C12 on C11 equatorial; C15 on C14 equatorial; N18 on C17 axial; C3 on C17 equatorial	0.00
2	N5-C6-C7-C8 -173°; C16-C17-N18-O19 -168°; hydrogen bond N5-H···O9 2.13 Å	1.48
3	N5-C6-C7-C8 132°; C16-C17-N18-O19 -124°; N5 on C6 axial; C7 on C6 equatorial; C12 on C11 equatorial; C15 on C14 equatorial; N18 on C17 axial; C3 on C17 equatorial	10.71
4	N5-C6-C7-C8 23°; C16-C17-N18-O19 9°	12.03
5	N5-C6-C7-C8 81°; C16-C17-N18-O19 74°; N5 on C6 axial; C7 on C6 equatorial; C12 on C11 equatorial; C15 on C14 equatorial; N18 on C17 axial; C3 on C17 equatorial	13.06

C#C[C@@H]1CN[C@@]2(C(C)=O)C[C@H](C#C)[C@@H](C)C[C@]12[N+](=O)[O-]

conformer	shape	energy above the lowest (kJ/mol)
1	N5-C6-C7-C8 83°; C16-C17-N18-O19 -174°; hydrogen bond N5-H···O19 2.27 Å	0.00
2	N5-C6-C7-C8 57°; C16-C17-N18-O19 14°; hydrogen bond N5-H···O20 2.21 Å	6.31
3	N5-C6-C7-C8 57°; C16-C17-N18-O19 -49°; N5 on C6 equatorial; C7 on C6 axial; C12 on C11 axial; C15 on C14 axial; N18 on C17 axial; C3 on C17 equatorial; hydrogen bond N5-H···O20 2.14 Å	14.37
4	N5-C6-C7-C8 86°; C16-C17-N18-O19 -162°	18.15

C#C[C@@H]1CN[C@]2(C(C)=O)C[C@H](C#C)[C@H](C)C[C@@]12[N+](=O)[O-]

conformer	shape	energy above the lowest (kJ/mol)
1	N5-C6-C7-C8 -70°; C16-C17-N18-O19 41°; N5 on C6 equatorial; C7 on C6 axial; C12 on C11 equatorial; C15 on C14 axial; N18 on C17 axial; C3 on C17 equatorial; hydrogen bond N5-H···O20 2.14 Å	0.00
2	N5-C6-C7-C8 -73°; C16-C17-N18-O19 45°; N5 on C6 equatorial; C7 on C6 axial; C12 on C11 equatorial; C15 on C14 axial; N18 on C17 axial; C3 on C17 equatorial	23.00

O=C(N[C@@H]1CCCS1)[C@@H](O[C@@H]1COCCCS1)c1ccccn1

conformer	shape	energy above the lowest (kJ/mol)
1	O1-C2-N3-C4 2°; C2-N3-C4-C5 -78°; O1-C2-C9-O10 -178°; C2-C9-O10-C11 -155°; C9-O10-C11-C12 -164°	0.00
2	O1-C2-N3-C4 -2°; C2-N3-C4-C5 -90°; O1-C2-C9-O10 -172°; C2-C9-O10-C11 -152°; C9-O10-C11-C12 -156°	7.13
3	O1-C2-N3-C4 -4°; C2-N3-C4-C5 -92°; O1-C2-C9-O10 -178°; C2-C9-O10-C11 -136°; C9-O10-C11-C12 -158°	7.56
4	O1-C2-N3-C4 -5°; C2-N3-C4-C5 60°; O1-C2-C9-O10 174°; C2-C9-O10-C11 -168°; C9-O10-C11-C12 -167°	9.72
5	O1-C2-N3-C4 -15°; C2-N3-C4-C5 45°; O1-C2-C9-O10 164°; C2-C9-O10-C11 -160°; C9-O10-C11-C12 -168°; hydrogen bond N3-H···O10 2.03 Å	11.77

O=C(N[C@@H]1CCCS1)[C@H](O[C@@H]1COCCCS1)c1ccccn1

conformer	shape	energy above the lowest (kJ/mol)
1	O1-C2-N3-C4 -2°; C2-N3-C4-C5 -94°; O1-C2-C9-O10 -168°; C2-C9-O10-C11 146°; C9-O10-C11-C12 -175°	0.00
2	O1-C2-N3-C4 -9°; C2-N3-C4-C5 -70°; O1-C2-C9-O10 -160°; C2-C9-O10-C11 82°; C9-O10-C11-C12 -156°	0.82
3	O1-C2-N3-C4 3°; C2-N3-C4-C5 -98°; O1-C2-C9-O10 -174°; C2-C9-O10-C11 173°; C9-O10-C11-C12 -142°	1.69
4	O1-C2-N3-C4 2°; C2-N3-C4-C5 -116°; O1-C2-C9-O10 155°; C2-C9-O10-C11 140°; C9-O10-C11-C12 -82°; hydrogen bond N3-H···O13 2.15 Å	7.41

C[C@@H]1C[C@@H](NO)N(C)C[C@@H]1B(O)O

conformer	shape	energy above the lowest (kJ/mol)
1	C3-C4-N5-O6 -58°; C4-N5-O6-H22 -125°; C9-C10-B11-O12 13°; C10-B11-O12-H29 178°; C10-B11-O13-H30 2°; C1 on C2 axial; N5 on C4 equatorial; C8 on N7 equatorial; B11 on C10 equatorial	0.00
2	C3-C4-N5-O6 72°; C4-N5-O6-H22 -125°; C9-C10-B11-O12 7°; C10-B11-O12-H29 178°; C10-B11-O13-H30 1°; C1 on C2 axial; N5 on C4 equatorial; C8 on N7 equatorial; B11 on C10 equatorial	4.98
3	C3-C4-N5-O6 -142°; C4-N5-O6-H22 -127°; C9-C10-B11-O12 -179°; C10-B11-O12-H29 -179°; C10-B11-O13-H30 -2°; C1 on C2 axial; N5 on C4 equatorial; C8 on N7 equatorial; B11 on C10 equatorial	6.94
4	C3-C4-N5-O6 72°; C4-N5-O6-H22 -123°; C9-C10-B11-O12 6°; C10-B11-O12-H29 178°; C10-B11-O13-H30 -179°; C1 on C2 axial; N5 on C4 equatorial; C8 on N7 equatorial; B11 on C10 equatorial	16.34